**Computed electron affinities of radicals (gas phase, 298.15 K, ±0.02 eV)**

{"radical": "N#C[CH]NC(=O)NCS", "anion": "N#C[CH-]NC(=O)NCS", "electron_affinity_ev": 2.141}
{"radical": "N#CC[N]C(=O)NCS", "anion": "N#CC[N-]C(=O)NCS", "electron_affinity_ev": 3.397}
{"radical": "N#CCNC(=O)[N]CS", "anion": "N#CCNC(=O)[N-]CS", "electron_affinity_ev": 3.255}
{"radical": "N#CCNC(=O)NC[S]", "anion": "N#CCNC(=O)NC[S-]", "electron_affinity_ev": 3.076}
{"radical": "[C]#CCOC(F)(F)F", "anion": "[C-]#CCOC(F)(F)F", "electron_affinity_ev": 3.533}